Calculated bond dissociation enthalpy by substituent (isolated molecules, 298.15 K, machine-learned potential, ±0.5 kcal/mol):

substituent	molecule	product	bond dissociation enthalpy (kcal/mol)
cyclopropyl	CN(CC1CC1)C(=O)CC1CC1	C[N]CC1CC1 + O=[C]CC1CC1	90.1
isopropyl	CC(C)CC(=O)N(C)CC1CC1	CC(C)C[C]=O + C[N]CC1CC1	90.4
fluoro	CN(CC1CC1)C(=O)CF	C[N]CC1CC1 + O=[C]CF	91.2
fluoromethyl	CN(CC1CC1)C(=O)CCF	C[N]CC1CC1 + O=[C]CCF	92.1
carbamoyl	CN(CC1CC1)C(=O)CC(N)=O	C[N]CC1CC1 + NC(=O)C[C]=O	93.7
amino	CN(CC1CC1)C(=O)CN	C[N]CC1CC1 + NC[C]=O	90.2
ethynyl	C#CCC(=O)N(C)CC1CC1	C#CC[C]=O + C[N]CC1CC1	92.0
acetamido	CC(=O)NCC(=O)N(C)CC1CC1	CC(=O)NC[C]=O + C[N]CC1CC1	94.5